Computed bond strengths of CC(C)(CS)S(C)(=O)=O (gas phase, 298.15 K, machine-learned potential, ±0.5 kcal/mol)

| bond | radicals formed | bond dissociation enthalpy (kcal/mol) |
| --- | --- | --- |
| C-H | [CH2]S(=O)(=O)C(C)(C)CS + [H] (hydrogen atom) | 104.2 |
| C-H | [CH2]C(C)(CS)S(C)(=O)=O + [H] (hydrogen atom) | 101.3 |
| C-H | CC(C)([CH]S)S(C)(=O)=O + [H] (hydrogen atom) | 91.0 |
| S-H | CC(C)(C[S])S(C)(=O)=O + [H] (hydrogen atom) | 86.4 |
| C-C | [CH3] (methyl radical) + C[C](CS)S(C)(=O)=O | 85.5 |
| C-C | C[C](C)S(C)(=O)=O + [CH2]S | 80.2 |
| C-S | [CH2]C(C)(C)S(C)(=O)=O + [SH] (sulfanyl radical) | 73.1 |
| C-S | CC(C)(CS)[S](=O)=O + [CH3] (methyl radical) | 69.1 |
| C-S | C[C](C)CS + C[S](=O)=O | 67.7 |